Reaction thermochemistry, computed (gas phase, 298.15 K, from a machine-learned potential, ±0.8 kcal/mol)

| reaction | type | heat of reaction (kcal/mol) | ΔG (kcal/mol) |
| --- | --- | --- | --- |
| COC(=O)CC(=O)C=C(O)CC(C)=O + hydrogen, [H][H] = COC(=O)CC(=O)CC(O)CC(C)=O | hydrogenation of the C=C bond | -16.8 | -8.7 |
| COC(=O)CC(=O)C=C(O)CC(C)=O + hydrogen chloride, Cl = COC(=O)CC(=O)C(Cl)C(O)CC(C)=O | addition of hydrogen chloride to the C=C bond | 0.5 | 11.3 |
| COC(=O)CC(=O)C=C(O)OC(C)=O + methane, C = CC(=O)OC(O)=CC=O + CCC(=O)OC | exchange of groups with methane | 6.7 | 4.1 |
| COC(=O)CC(=O)C=C(O)OC(C)=O + water, O = CC(=O)OC(O)=CC(=O)CC(=O)O + methanol, CO | hydrolysis of the C(=O)-O bond | 4.7 | 3.9 |
| COC(=O)CC(=O)C=C(O)c1ccc(F)cc1 + chlorine, ClCl = O=C(C=C(O)c1ccc(F)cc1)CC(=O)OCCl + hydrogen chloride, Cl | chlorination of a saturated carbon | -28.6 | -27.4 |
| COC(=O)CC(=O)C=C(O)c1ccc(F)cc1 + hydrogen, [H][H] = COC(=O)CC(O)C=C(O)c1ccc(F)cc1 | hydrogenation of the C=O bond | -7.5 | 1.7 |
| COC(=O)CC(=O)C=CO + chlorine, ClCl = O=C(C=CO)CC(=O)OCCl + hydrogen chloride, Cl | chlorination of a saturated carbon | -26.4 | -25.8 |
| COC(=O)CC(=O)C=CO + water, O = methanol, CO + O=C(O)CC(=O)C=CO | hydrolysis of the C(=O)-O bond | 5.1 | 4.3 |
| COC(O)=CC(C)=O + hydrogen, [H][H] = COC(O)CC(C)=O | hydrogenation of the C=C bond | -12.4 | -4.1 |
| COC(O)=CC(C)=O + hydrogen chloride, Cl = COC(O)C(Cl)C(C)=O | addition of hydrogen chloride to the C=C bond | 5.0 | 15.4 |
| COc1ccc(CC(=O)C=C(O)CN)cc1 + water, O = COc1ccc(CC(=O)CC(O)(O)CN)cc1 | addition of water to the C=C bond | -7.9 | 3.7 |
| COc1ccc(CC(=O)C=C(O)CN)cc1 + hydrogen chloride, Cl = COc1ccc(CC(=O)CC(O)(Cl)CN)cc1 | addition of hydrogen chloride to the C=C bond | -6.5 | 4.5 |
| COc1ccc(CC(=O)C=C(O)P(C)C)cc1 + hydrogen, [H][H] = COc1ccc(CC(O)C=C(O)P(C)C)cc1 | hydrogenation of the C=O bond | -6.3 | 2.5 |
| COc1ccc(CC(=O)C=C(O)P(C)C)cc1 + hydrogen chloride, Cl = COc1ccc(CC(=O)C(Cl)C(O)P(C)C)cc1 | addition of hydrogen chloride to the C=C bond | 1.8 | 12.4 |
| COc1ccc(CC(=O)C=C(O)S)cc1 + hydrogen chloride, Cl = COc1ccc(CC(=O)C(Cl)C(O)S)cc1 | addition of hydrogen chloride to the C=C bond | 5.2 | 15.5 |
| COc1ccc(CC(=O)C=C(O)S)cc1 + methane, C = CC=C(O)S + COc1ccc(CC=O)cc1 | exchange of groups with methane | 22.9 | 18.6 |